# Deprotonation enthalpies (computed, isolated molecules, 298.15 K, ±0.02 eV)

## COC(=O)c1ccnc(C(N)=O)c1

ion formed: atom, deprotonation enthalpy (eV)
COC(=O)c1ccnc(C([NH-])=O)c1: N, 15.556

## COC(=O)c1ccnc(CO)c1

COC(=O)c1ccnc(C[O-])c1: O, 15.883